# Proton affinities, calculated (gas phase, 298.15 K, from a machine-learned potential, ±0.02 eV)

## CC(=O)COC(=O)NCS(C)(=O)=O

ion formed	atom	proton affinity (eV)
CC(=[OH+])COC(=O)NCS(C)(=O)=O	O	9.064
CC(=O)COC(=[OH+])NCS(C)(=O)=O	O	8.994
CC(=O)COC(=O)NCS(C)(=O)=[OH+]	O	8.912

## CC(=O)NCNC(=O)OCC#N

ion formed	atom	proton affinity (eV)
CC(=[OH+])NCNC(=O)OCC#N	O	9.413

## CC(=O)NCNC(=O)OCC(=O)O

ion formed	atom	proton affinity (eV)
CC(=[OH+])NCNC(=O)OCC(=O)O	O	9.676
CC(=O)NCNC(=O)OCC(O)=[OH+]	O	9.135

## CC(=O)NCNC(=O)OCC(C)(C)C

ion formed	atom	proton affinity (eV)
CC(=[OH+])NCNC(=O)OCC(C)(C)C	O	9.739
CC(=O)NCNC(=[OH+])OCC(C)(C)C	O	9.444

## CC(=O)NCNC(=O)OCC(N)=O

ion formed	atom	proton affinity (eV)
CC(=O)NCNC(=O)OCC(N)=[OH+]	O	9.731
CC(=[OH+])NCNC(=O)OCC(N)=O	O	9.676
CC(=O)NCNC(=[OH+])OCC(N)=O	O	9.487

## CC(=O)NCNC(=O)OCC=O

ion formed	atom	proton affinity (eV)
CC(=[OH+])NCNC(=O)OCC=O	O	9.703

## CC(=O)NCNC(=O)OCCN

ion formed	atom	proton affinity (eV)
CC(=O)NCNC(=O)OCC[NH3+]	N	10.351
CC(=[OH+])NCNC(=O)OCCN	O	9.709

## CC(=O)NCNC(=O)OCN(C)C

ion formed	atom	proton affinity (eV)
CC(=O)NCNC(=O)OC[NH+](C)C	N	9.987
CC(=[OH+])NCNC(=O)OCN(C)C	O	9.851

## CC(=O)NCOC(=O)NCBr

ion formed	atom	proton affinity (eV)
CC(=[OH+])NCOC(=O)NCBr	O	9.442

## CC(=O)NCOC(=O)NCC(F)(F)F

ion formed	atom	proton affinity (eV)
CC(=[OH+])NCOC(=O)NCC(F)(F)F	O	9.146

## CC(=O)NCOC(=O)NCC1CC1

ion formed	atom	proton affinity (eV)
CC(=O)NCOC(=[OH+])NCC1CC1	O	9.716
CC(=[OH+])NCOC(=O)NCC1CC1	O	9.689

## CC(=O)NCOC(=O)NCC=O

ion formed	atom	proton affinity (eV)
CC(=O)NCOC(=[OH+])NCC=O	O	9.636
CC(=[OH+])NCOC(=O)NCC=O	O	9.324